Computed enthalpies of isomers (isolated molecules, 298.15 K, ±0.18 kcal/mol)

C4H10N2O

isomer: relative enthalpy (kcal/mol)
- NC/C=N\CCO: 3.6
- NC/C=N/CCO: 0.0

C6H9NO

- N/C=C(/C=O)C1CC1: 1.5
- N/C=C(\C=O)C1CC1: 0.0

C6H13NS

- CCC/C=N\CSC: 3.2
- CCC/C=N/CSC: 0.0

C10H15F3OS

- FC(F)(F)O[C@@H]1C[C@@H]2CCCC[C@@H]2CS1: 6.5
- FC(F)(F)O[C@@H]1C[C@@H]2CCCC[C@H]2CS1: 6.3
- FC(F)(F)O[C@@H]1C[C@H]2CCCC[C@H]2CS1: 5.1
- FC(F)(F)O[C@@H]1C[C@H]2CCCC[C@@H]2CS1: 0.0